Computed geometry (gas phase, Å, at the energy minimum)

28
C11H10BF3O3
B 0.2048 -0.3398 3.5003
H 0.3549 1.5559 3.8164
C 0.3790 1.1754 -0.3065
C 0.2632 -0.3342 -2.6399
C 2.1014 1.0043 -3.6665
C -0.2728 -1.5206 2.6027
C -2.8507 -0.3535 0.2480
H 0.9670 -1.4838 4.8937
H -0.0121 -2.5221 2.9359
C 1.2266 1.4741 -1.3660
F 2.5597 2.2596 -3.6382
C 1.1648 0.7195 -2.5310
C -0.9664 -1.4658 1.4560
O 0.8550 -0.5575 4.6831
H -1.4196 0.6285 1.4558
F 1.5133 0.8201 -4.8542
H -3.2689 0.5723 -0.1854
C -1.4342 -0.2165 0.7679
H -1.2846 -1.4457 -1.6661
H -1.2237 -2.3851 0.9416
F 3.1730 0.1976 -3.6382
C -0.5295 0.1239 -0.4032
H 0.4244 1.7524 0.6066
H 0.2167 -0.9143 -3.5501
H 1.9263 2.2932 -1.2898
C -0.5805 -0.6281 -1.5782
O -3.4918 -1.3747 0.2602
O 0.0045 0.9650 3.1451
SMILES: O=C[C@@H](/C=C\B(O)O)c1ccc(C(F)(F)F)cc1